# Reaction enthalpies from bond strengths (computed, isolated molecules, 298.15 K, bond dissociation enthalpies in kJ/mol, machine-learned potential, ±2 kJ/mol)

COC(=O)C(C)(C)CN(C)C + ammonia (N) -> CN(C)CN + COC(=O)C(C)C; broken C-C in COC(=O)C(C)(C)CN(C)C 295, N-H in ammonia (N) 449; formed C-N in CN(C)CN 336, C-H in COC(=O)C(C)C 377; ΔH 744 - 713 = 31 kJ/mol